## Reaction enthalpies from bond strengths (calculated, gas phase, 298.15 K, bond dissociation enthalpies in kJ/mol, machine-learned potential, ±1.9 kJ/mol)

[SiH3]OCC1CO1 + BrBr → [SiH3]OCBr + BrC1CO1
Broken: C-C in [SiH3]OCC1CO1 391.5, Br-Br in BrBr 192.5
Formed: C-Br in [SiH3]OCBr 275.5, C-Br in BrC1CO1 310.6
ΔH = 584.0 - 586.1 = -2.1 kJ/mol